Vibrations (computed, isolated molecules, harmonic)

C#CC/C(=C/C=C)C(=O)C(F)(F)F, C9H7F3O:

Frequencies (harmonic, cm-1): 29, 54, 69, 110, 118, 155, 195, 216, 222, 256, 324, 325, 365, 396, 414, 486, 522, 538, 612, 649, 664, 665, 697, 768, 784, 912, 951, 953, 983, 986, 1031, 1047, 1137, 1180, 1227, 1245, 1270, 1320, 1328, 1351, 1401, 1461, 1478, 1626, 1672, 1764, 2182, 3051, 3090, 3148, 3156, 3224, 3249, 3462
Zero-point energy: 3.752 eV
Entropy at 298.15 K (vibrations below 60 cm^-1 counted as 60): 476.5 J/(mol K)
Rotational constants (GHz): 0.995, 0.583, 0.402

C#CC/C(=C\C=C)C(=O)C(F)(F)F, C9H7F3O:

Frequencies (harmonic, cm-1): 30, 41, 60, 86, 115, 153, 178, 218, 260, 283, 325, 331, 368, 396, 414, 479, 522, 564, 625, 649, 657, 672, 710, 769, 799, 899, 933, 958, 961, 991, 1005, 1018, 1154, 1186, 1228, 1244, 1268, 1331, 1336, 1356, 1416, 1464, 1482, 1634, 1679, 1745, 2179, 3061, 3116, 3151, 3189, 3201, 3250, 3464
Zero-point energy: 3.757 eV
Entropy at 298.15 K (vibrations below 60 cm^-1 counted as 60): 477.9 J/(mol K)
Rotational constants (GHz): 1.059, 0.565, 0.423